Calculated positions (nm), a relaxed molecule. Atoms in the order of the SMILES, hydrogens last

{"atoms": ["C", "C", "S", "C", "C", "C", "C", "S", "H", "H", "H", "H", "H", "H"],
 "positions": [[-0.1918, -0.1198, 0.0446], [-0.0466, -0.1242, 0.0834], [0.0118, -0.2379, 0.1853], [0.0384, -0.0218, 0.0258], [0.0016, 0.0796, -0.0604], [0.1099, 0.1625, -0.0971], [0.2269, 0.1225, -0.0382], [0.2069, -0.0145, 0.0614], [-0.2356, -0.0239, 0.0726], [-0.2458, -0.1998, 0.094], [-0.2022, -0.1305, -0.0635], [-0.0995, 0.0933, -0.0955], [0.1019, 0.2472, -0.1635], [0.3243, 0.1676, -0.0486]]}

Bonds of each atom but hydrogen, with their lengths:
C1: C2 0.1504, H9 0.1091, H10 0.1084, H11 0.1091
C2: C1 0.1504, S3 0.1635, C4 0.1450
S3: C2 0.1635
C4: C2 0.1450, C5 0.1381, S8 0.1724
C5: C4 0.1381, C6 0.1412, H12 0.1079
C6: C5 0.1412, C7 0.1370, H13 0.1079
C7: C6 0.1370, S8 0.1706, H14 0.1078
S8: C4 0.1724, C7 0.1706

Double bond: C2=S3
Aromatic bonds: C4:C5, C4:S8, C5:C6, C6:C7, C7:S8

SMILES: CC(=S)c1cccs1